Isomers of C8H10ClN5O2 (computed, isolated molecules, 298.15 K, ±0.011 eV):

isomer,relative enthalpy (eV)
N[C@@H]1C[C@@]2(C(=O)n3cnnn3)O[C@@H](Cl)C[C@@H]12,0.000
N[C@@H]1C[C@@]2(C(=O)n3cnnn3)O[C@H](Cl)C[C@@H]12,0.095
N[C@@H]1C[C@]2(C(=O)n3cnnn3)O[C@@H](Cl)C[C@@H]12,1.311
N[C@@H]1C[C@@]2(C(=O)n3cnnn3)O[C@H](Cl)C[C@H]12,1.478